Computed conformers (gas phase, atoms numbered as in the SMILES, hydrogens last, from a machine-learned potential, ±0.004 eV):

CN(C)COC(=O)OCCF:

{"conformer": "1", "shape": "C1-N2-C4-O5 -65°; N2-C4-O5-C6 -180°; C4-O5-C6-O7 -1°; O5-C6-O8-C9 180°; C6-O8-C9-C10 80°", "delta_e_ev": 0.000}
{"conformer": "2", "shape": "C1-N2-C4-O5 65°; N2-C4-O5-C6 174°; C4-O5-C6-O7 -1°; O5-C6-O8-C9 179°; C6-O8-C9-C10 82°", "delta_e_ev": 0.040}
{"conformer": "3", "shape": "C1-N2-C4-O5 -66°; N2-C4-O5-C6 -178°; C4-O5-C6-O7 1°; O5-C6-O8-C9 175°; C6-O8-C9-C10 -109°", "delta_e_ev": 0.041}
{"conformer": "4", "shape": "C1-N2-C4-O5 65°; N2-C4-O5-C6 -180°; C4-O5-C6-O7 -180°; O5-C6-O8-C9 179°; C6-O8-C9-C10 -80°", "delta_e_ev": 0.100}
{"conformer": "5", "shape": "C1-N2-C4-O5 71°; N2-C4-O5-C6 -92°; C4-O5-C6-O7 170°; O5-C6-O8-C9 176°; C6-O8-C9-C10 -175°", "delta_e_ev": 0.120}

CP(C)c1cc(CC#N)no1:

{"conformer": "1", "shape": "C1-P2-C4-C5 -131°; C5-C6-C7-C8 -48°", "delta_e_ev": 0.000}
{"conformer": "2", "shape": "C1-P2-C4-C5 -16°; C5-C6-C7-C8 43°", "delta_e_ev": 0.015}